Vibrations (calculated, gas phase, harmonic):

CSCS(=O)(=O)c1csc(OCS(N)(=O)=O)n1, C6H10N2O5S4:

Frequencies (harmonic, cm-1): 21, 35, 44, 54, 70, 75, 126, 147, 165, 176, 200, 211, 238, 275, 285, 302, 316, 332, 346, 359, 418, 468, 478, 485, 486, 540, 553, 573, 585, 612, 666, 716, 738, 750, 778, 798, 805, 825, 852, 882, 941, 981, 987, 1007, 1055, 1076, 1113, 1138, 1181, 1196, 1234, 1274, 1291, 1334, 1343, 1355, 1379, 1411, 1428, 1462, 1473, 1498, 1542, 1570, 1598, 3053, 3059, 3088, 3134, 3147, 3169, 3181, 3270, 3514, 3660
Zero-point energy: 115.7 kcal/mol
Entropy at 298.15 K (vibrations below 60 cm^-1 counted as 60): 580.4 J/(mol K)
Rotational constants (GHz): 0.601, 0.196, 0.174

CSCSC(=O)c1[nH]ccc1NC(C)=O, C9H12N2O2S2:

Frequencies (harmonic, cm-1): 24, 27, 30, 61, 76, 90, 109, 112, 166, 183, 194, 217, 222, 270, 336, 341, 358, 430, 448, 470, 557, 589, 610, 620, 647, 680, 709, 722, 729, 774, 788, 791, 815, 879, 890, 937, 965, 978, 999, 1025, 1059, 1081, 1135, 1190, 1195, 1235, 1267, 1290, 1352, 1358, 1406, 1419, 1452, 1470, 1480, 1487, 1489, 1498, 1520, 1544, 1629, 1663, 1758, 3046, 3058, 3073, 3136, 3138, 3148, 3153, 3157, 3269, 3306, 3562, 3668
Zero-point energy: 129.5 kcal/mol
Entropy at 298.15 K (vibrations below 60 cm^-1 counted as 60): 551.2 J/(mol K)
Rotational constants (GHz): 0.850, 0.249, 0.209

CSCSC(=O)n1nnc(C#Cc2nc(S)ns2)c1Br, C9H6BrN5OS4:

Frequencies (harmonic, cm-1): 9, 14, 17, 24, 39, 54, 66, 84, 86, 125, 136, 162, 168, 174, 219, 222, 235, 241, 255, 289, 308, 328, 348, 394, 444, 466, 483, 501, 576, 595, 601, 637, 676, 681, 701, 718, 723, 737, 772, 781, 836, 836, 922, 947, 951, 982, 999, 1067, 1116, 1151, 1168, 1185, 1224, 1271, 1287, 1360, 1362, 1406, 1418, 1443, 1475, 1489, 1491, 1589, 1763, 2297, 2724, 3049, 3082, 3141, 3152, 3153
Zero-point energy: 93.5 kcal/mol
Entropy at 298.15 K (vibrations below 60 cm^-1 counted as 60): 652.7 J/(mol K)
Rotational constants (GHz): 0.604, 0.059, 0.054